A relaxed molecule, computed positions (Å). Atoms in the order of the SMILES, hydrogens last

**Nc1ccc(N(C(=O)O)c2ccc(Cl)cc2)cc1**

29
Nc1ccc(N(C(=O)O)c2ccc(Cl)cc2)cc1
N 4.299 -1.372 1.345
C 3.094 -1.092 0.704
C 2.151 -2.101 0.493
C 0.923 -1.808 -0.082
C 0.624 -0.508 -0.470
N -0.650 -0.184 -1.038
C -1.023 -0.661 -2.266
O -2.101 -0.511 -2.790
O -0.016 -1.341 -2.858
C -1.549 0.597 -0.257
C -1.527 0.460 1.130
C -2.371 1.222 1.927
C -3.243 2.119 1.330
Cl -4.306 3.065 2.318
C -3.271 2.270 -0.049
C -2.422 1.514 -0.844
C 1.557 0.501 -0.265
C 2.779 0.215 0.323
H 4.606 -2.327 1.261
H 5.043 -0.727 1.137
H 2.378 -3.115 0.792
H 0.197 -2.592 -0.241
H -0.381 -1.620 -3.705
H -0.844 -0.239 1.590
H -2.357 1.112 3.001
H -3.952 2.978 -0.498
H -2.451 1.623 -1.915
H 1.317 1.514 -0.560
H 3.497 1.007 0.486